Molecules relaxed and distorted, computed positions (bohr). Atoms in the order of the SMILES, hydrogens last

O=C(O)[C@H](NOc1ccccc1)B(O)O

Relaxed:
25
positions
O 1.735 -5.298 3.370
C 0.785 -3.221 3.188
O -1.672 -2.895 2.756
C 2.261 -0.804 3.480
N 0.938 1.342 2.343
O 1.169 0.920 -0.335
C -1.044 1.326 -1.633
C -3.301 2.074 -0.527
C -5.413 2.412 -2.060
C -5.284 2.013 -4.650
C -3.001 1.267 -5.726
C -0.878 0.927 -4.228
B 5.154 -1.059 2.607
O 6.376 1.180 2.292
O 6.361 -3.279 2.301
H -2.394 -4.562 2.579
H 2.289 -0.429 5.520
H 2.065 2.875 2.615
H -3.397 2.357 1.488
H -7.175 2.991 -1.205
H -6.937 2.279 -5.821
H -2.868 0.950 -7.740
H 0.910 0.349 -5.030
H 8.105 0.953 1.796
H 5.213 -4.667 2.625

0.0624 hartree higher:
25
positions
O 1.732 -5.366 3.307
C 0.830 -3.181 3.179
O -1.707 -2.898 2.798
C 2.258 -0.847 3.511
N 1.032 1.295 2.415
O 1.142 0.878 -0.405
C -1.029 1.296 -1.693
C -3.331 2.104 -0.513
C -5.419 2.265 -2.092
C -5.170 1.978 -4.599
C -3.088 1.376 -5.754
C -0.914 0.908 -4.485
B 5.052 -1.040 2.812
O 6.312 1.287 2.288
O 6.363 -3.285 2.375
H -2.410 -4.560 2.540
H 2.372 -0.475 5.431
H 1.974 2.854 2.572
H -3.336 2.444 1.533
H -7.157 3.025 -1.263
H -6.870 2.203 -5.858
H -2.776 0.913 -7.768
H 0.896 0.258 -5.050
H 8.205 0.951 1.880
H 5.185 -4.693 2.580

F[C@H]1C[C@H]1/C=C\C1CC1

0.0537 hartree higher:
20
positions
F 6.368 1.599 -3.236
C 3.727 3.476 -2.350
C 1.518 3.467 -4.069
C 1.382 2.130 -1.516
C 1.359 -0.654 -1.462
C -0.024 -2.092 0.091
C -1.815 -1.225 2.034
C -4.101 -2.838 2.592
C -1.996 -2.691 4.476
H 4.310 5.184 -1.398
H 1.662 2.246 -5.697
H 0.469 5.193 -4.338
H 0.314 3.086 -0.062
H 2.600 -1.582 -2.798
H 0.167 -4.128 -0.074
H -2.098 0.791 2.193
H -5.851 -1.884 3.025
H -4.298 -4.560 1.514
H -0.774 -4.314 4.672
H -2.307 -1.635 6.192

Relaxed:
20
positions
F 5.759 2.032 -3.032
C 3.727 3.476 -2.350
C 1.518 3.467 -4.069
C 1.382 2.130 -1.516
C 1.359 -0.654 -1.462
C -0.024 -2.092 0.091
C -1.815 -1.225 2.034
C -4.101 -2.838 2.592
C -1.996 -2.691 4.476
H 4.310 5.184 -1.398
H 1.662 2.246 -5.697
H 0.469 5.193 -4.338
H 0.314 3.086 -0.062
H 2.600 -1.582 -2.798
H 0.167 -4.128 -0.074
H -2.098 0.791 2.193
H -5.851 -1.884 3.025
H -4.298 -4.560 1.514
H -0.774 -4.314 4.672
H -2.307 -1.635 6.192

C=C[C@H](OC/C=C\C(F)F)c1ccc(Cl)cc1

0.0127 hartree higher:
30
positions
C 4.595 -3.401 -0.670
C 2.820 -2.630 -2.285
C 1.334 -0.249 -2.067
O 1.887 0.832 0.216
C 1.037 3.361 0.438
C 1.747 4.561 2.811
C 2.742 3.583 4.918
C 3.372 0.866 5.374
F 5.921 0.543 5.055
F 2.925 0.340 7.858
C -1.459 -0.867 -2.307
C -2.862 -0.074 -4.331
C -5.401 -0.550 -4.559
C -6.563 -1.909 -2.684
Cl -9.827 -2.551 -2.847
C -5.310 -2.679 -0.537
C -2.708 -2.198 -0.361
H 5.091 -2.316 0.960
H 5.550 -5.199 -0.942
H 2.287 -3.837 -3.928
H 1.780 0.924 -3.664
H 1.737 4.561 -1.149
H -1.155 3.397 0.226
H 1.361 6.638 2.864
H 3.177 4.801 6.549
H 2.341 -0.397 4.212
H -1.983 0.929 -5.902
H -6.470 -0.013 -6.162
H -6.249 -3.652 0.973
H -1.640 -2.700 1.350

Relaxed:
30
positions
C 4.589 -3.430 -0.654
C 2.818 -2.689 -2.278
C 1.308 -0.297 -2.053
O 1.922 0.882 0.267
C 0.987 3.369 0.429
C 1.717 4.603 2.858
C 2.733 3.602 4.934
C 3.369 0.897 5.398
F 5.900 0.507 5.067
F 2.876 0.364 7.872
C -1.497 -0.838 -2.254
C -2.876 -0.074 -4.353
C -5.445 -0.608 -4.549
C -6.621 -1.905 -2.601
Cl -9.814 -2.580 -2.814
C -5.280 -2.678 -0.476
C -2.718 -2.147 -0.320
H 5.092 -2.303 0.972
H 5.584 -5.187 -0.945
H 2.357 -3.837 -3.911
H 1.829 0.970 -3.616
H 1.736 4.503 -1.139
H -1.079 3.386 0.251
H 1.352 6.618 2.875
H 3.164 4.827 6.514
H 2.361 -0.445 4.230
H -1.948 0.955 -5.858
H -6.522 -0.020 -6.179
H -6.240 -3.686 1.017
H -1.650 -2.752 1.315

C=C[C@H](O/C=C/C(F)F)B(O)O

0.0377 hartree higher:
21
positions
C -1.302 3.652 -5.221
C -1.683 1.439 -4.089
C -0.942 0.521 -1.639
O 0.345 -1.767 -1.757
C 1.790 -2.565 0.171
C 2.425 -1.307 2.267
C 4.055 -2.564 4.157
F 6.222 -1.218 4.535
F 2.884 -2.667 6.451
B -2.817 0.898 0.531
O -3.243 3.137 1.694
O -4.280 -1.142 1.061
H -0.115 5.087 -4.378
H -2.177 4.084 -7.012
H -2.876 0.020 -4.959
H 0.914 2.065 -1.089
H 2.445 -4.477 -0.156
H 1.835 0.601 2.688
H 4.586 -4.480 3.631
H -4.644 3.061 2.845
H -3.731 -2.628 0.176

Relaxed:
21
positions
C -1.302 3.652 -5.221
C -1.683 1.439 -4.089
C -0.634 0.778 -1.548
O 0.345 -1.767 -1.757
C 1.790 -2.565 0.171
C 2.425 -1.307 2.267
C 4.055 -2.564 4.157
F 6.222 -1.218 4.535
F 2.884 -2.667 6.451
B -2.817 0.898 0.531
O -3.243 3.137 1.694
O -4.280 -1.142 1.061
H -0.115 5.087 -4.378
H -2.177 4.084 -7.012
H -2.876 0.020 -4.959
H 0.914 2.065 -1.089
H 2.445 -4.477 -0.156
H 1.835 0.601 2.688
H 4.586 -4.480 3.631
H -4.644 3.061 2.845
H -3.731 -2.628 0.176

COC(=O)C(=C=O)CP(C)C

Relaxed:
22
positions
C 2.719 -6.019 1.474
O 0.868 -4.089 1.879
C 0.163 -2.842 -0.228
O 1.016 -3.270 -2.298
C -1.760 -0.928 0.291
C -2.616 -0.753 2.639
O -3.415 -0.568 4.664
C -2.736 0.725 -1.813
P -1.120 3.792 -2.353
C -1.491 5.209 0.792
C 2.204 2.841 -2.130
H 1.996 -7.439 0.178
H 3.069 -6.833 3.320
H 4.438 -5.208 0.700
H -4.735 1.150 -1.549
H -2.576 -0.368 -3.552
H -3.471 5.656 1.137
H -0.799 3.973 2.292
H -0.425 6.969 0.859
H 3.373 4.533 -2.233
H 2.689 1.611 -3.705
H 2.613 1.859 -0.365

0.0097 hartree higher:
22
positions
C 2.684 -6.027 1.485
O 0.838 -4.112 1.901
C 0.260 -2.787 -0.240
O 1.044 -3.221 -2.352
C -1.762 -0.945 0.249
C -2.644 -0.696 2.621
O -3.390 -0.500 4.718
C -2.700 0.672 -1.795
P -1.156 3.764 -2.359
C -1.552 5.193 0.772
C 2.194 2.819 -2.161
H 1.938 -7.447 0.110
H 3.124 -6.768 3.380
H 4.422 -5.226 0.702
H -4.666 1.144 -1.528
H -2.584 -0.354 -3.563
H -3.442 5.620 1.147
H -0.789 3.953 2.261
H -0.429 6.960 0.832
H 3.386 4.548 -2.228
H 2.724 1.630 -3.735
H 2.633 1.808 -0.331

CC(=O)/C=C/C=C\C=C\c1ccc(N)cc1

Relaxed:
31
positions
C -5.364 -3.890 -6.387
C -5.249 -1.842 -8.369
O -6.354 -2.074 -10.376
C -3.771 0.463 -7.859
C -2.489 0.899 -5.703
C -1.062 3.179 -5.252
C 0.280 3.699 -3.136
C 0.555 2.101 -0.946
C 1.944 2.811 1.070
C 2.379 1.377 3.378
C 1.323 -1.009 3.836
C 1.801 -2.305 6.053
C 3.366 -1.266 7.914
N 3.755 -2.526 10.191
C 4.422 1.113 7.489
C 3.929 2.396 5.258
H -6.137 -3.156 -4.624
H -6.557 -5.407 -7.081
H -3.481 -4.620 -5.992
H -3.777 1.842 -9.371
H -2.525 -0.518 -4.230
H -1.081 4.572 -6.753
H 1.264 5.495 -3.056
H -0.381 0.284 -0.943
H 2.862 4.645 0.992
H 0.106 -1.876 2.440
H 0.952 -4.139 6.366
H 3.555 -4.414 10.104
H 5.335 -2.025 11.121
H 5.626 1.955 8.912
H 4.770 4.238 4.962

0.0140 hartree higher:
31
positions
C -5.364 -3.890 -6.387
C -5.249 -1.842 -8.369
O -6.354 -2.074 -10.376
C -3.771 0.463 -7.859
C -2.489 0.899 -5.703
C -1.062 3.179 -5.252
C 0.280 3.699 -3.136
C 0.555 2.101 -0.946
C 1.944 2.811 1.070
C 2.379 1.377 3.378
C 1.323 -1.009 3.836
C 1.801 -2.305 6.053
C 3.366 -1.266 7.914
N 3.755 -2.526 10.191
C 4.422 1.113 7.489
C 3.929 2.396 5.258
H -6.137 -3.156 -4.624
H -6.557 -5.407 -7.081
H -3.481 -4.620 -5.992
H -3.777 1.842 -9.371
H -2.525 -0.518 -4.230
H -1.081 4.572 -6.753
H 1.145 5.278 -3.065
H -0.381 0.284 -0.943
H 2.862 4.645 0.992
H 0.106 -1.876 2.440
H 0.952 -4.139 6.366
H 3.555 -4.414 10.104
H 5.335 -2.025 11.121
H 5.626 1.955 8.912
H 4.770 4.238 4.962